## Calculated enthalpies of isomers of C6H12O2 (gas phase, 298.15 K, ±0.18 kcal/mol)

isomer              ΔH relative to the lowest isomer listed (kcal/mol)
CC[C@@H](O)/C=C\CO  1.4
CC[C@@H](O)/C=C/CO  0.0